**Computed vibrations of CC(=O)[C@H]1C=CCC[C@H]1c1ccco1, C12H14O2 (isolated molecules, harmonic)**

Frequencies (harmonic, cm-1): 40, 71, 83, 106, 123, 139, 194, 244, 254, 293, 357, 390, 423, 498, 520, 585, 609, 622, 659, 676, 719, 749, 793, 830, 845, 871, 883, 899, 921, 932, 959, 987, 996, 1005, 1034, 1035, 1062, 1093, 1108, 1115, 1165, 1181, 1200, 1209, 1214, 1247, 1266, 1298, 1319, 1330, 1364, 1377, 1392, 1394, 1427, 1436, 1474, 1480, 1487, 1495, 1550, 1636, 1704, 1769, 2976, 3021, 3035, 3042, 3048, 3071, 3096, 3115, 3162, 3162, 3196, 3257, 3267, 3291
Zero-point energy: 6.377 eV
Entropy at 298.15 K (vibrations below 60 cm^-1 counted as 60): 465.1 J/(mol K)
Rotational constants (GHz): 0.875, 0.706, 0.518